# Computed reaction enthalpies from bond strengths (gas phase, 298.15 K, bond dissociation enthalpies in kcal/mol, ±0.5 kcal/mol)

OB(O)n1cnnc1O + chlorine (ClCl) → OB(O)n1c(O)nnc1Cl + hydrogen chloride (Cl); broken C-H in OB(O)n1cnnc1O 119.2, Cl-Cl in chlorine (ClCl) 57.8; formed C-Cl in OB(O)n1c(O)nnc1Cl 97.4, H-Cl in hydrogen chloride (Cl) 103.0; ΔH 177.0 - 200.4 = -23.4 kcal/mol

NCN1CCOCC1 + hydrogen bromide (Br) → NCBr + C1COCCN1; broken C-N in NCN1CCOCC1 76.5, Br-H in hydrogen bromide (Br) 87.2; formed C-Br in NCBr 68.1, N-H in C1COCCN1 93.9; ΔH 163.7 - 162.0 = 1.7 kcal/mol